# Computed enthalpies of homolysis (gas phase, 298.15 K, machine-learned potential, ±2 kJ/mol)

## C=Cc1cnc(N)cn1

bond	radicals formed	enthalpy of homolysis (kJ/mol)
C-C	[CH]=C + Nc1cn[c]cn1	479.1
C-H	[CH]=Cc1cnc(N)cn1 + [H]	467.4
C-H	C=Cc1[c]nc(N)cn1 + [H]	449.3
C-H	C=[C]c1cnc(N)cn1 + [H]	442.5
C-N	C=Cc1cn[c]cn1 + [NH2]	441.2
C-H	C=Cc1cnc(N)[c]n1 + [H]	439.7
N-H	C=Cc1cnc([NH])cn1 + [H]	385.4

## CC(=O)Nc1nccc(C(F)(F)F)n1

bond	radicals formed	enthalpy of homolysis (kJ/mol)
C-H	CC(=O)Nc1nc[c]c(C(F)(F)F)n1 + [H]	491.1
C-F	CC(=O)Nc1nccc([C](F)F)n1 + [F]	490.6
C-N	CC([NH])=O + FC(F)(F)c1ccn[c]n1	474.3
N-H	CC(=O)[N]c1nccc(C(F)(F)F)n1 + [H]	451.9
C-H	CC(=O)Nc1n[c]cc(C(F)(F)F)n1 + [H]	447.6
C-C	CC(=O)Nc1n[c]ccn1 + F[C](F)F	427.1
C-H	[CH2]C(=O)Nc1nccc(C(F)(F)F)n1 + [H]	410.2
C-N	C[C]=O + [NH]c1nccc(C(F)(F)F)n1	387.4
C-C	[CH3] + O=[C]Nc1nccc(C(F)(F)F)n1	371.7

## CC(=O)NCOc1cccc([N+](=O)[O-])c1

bond	radicals formed	enthalpy of homolysis (kJ/mol)
C-H	CC(=O)NCOc1[c]c([N+](=O)[O-])ccc1 + [H]	487.9
C-H	CC(=O)NCOc1cc[c]c([N+](=O)[O-])c1 + [H]	486.8
C-H	CC(=O)NCOc1[c]ccc([N+](=O)[O-])c1 + [H]	478.0
C-H	CC(=O)NCOc1c[c]cc([N+](=O)[O-])c1 + [H]	474.1
N-H	CC(=O)[N]COc1cccc([N+](=O)[O-])c1 + [H]	457.7
C-O	CC(=O)NC[O] + O=[N+]([O-])c1c[c]ccc1	430.5
C-H	[CH2]C(=O)NCOc1cccc([N+](=O)[O-])c1 + [H]	412.3
C-N	C[C]=O + [NH]COc1cccc([N+](=O)[O-])c1	407.2
C-N	CC([NH])=O + [CH2]Oc1cccc([N+](=O)[O-])c1	406.8
C-H	CC(=O)N[CH]Oc1cccc([N+](=O)[O-])c1 + [H]	402.8
C-C	[CH3] + O=[C]NCOc1cccc([N+](=O)[O-])c1	376.2
C-N	CC(=O)NCOc1c[c]ccc1 + O=[N+][O-]	307.6
C-O	[CH2]NC(C)=O + [O]c1cccc([N+](=O)[O-])c1	278.4

## OCC(O)CCF

bond	radicals formed	enthalpy of homolysis (kJ/mol)
C-F	[CH2]CC(O)CO + [F]	473.7
O-H	[O]C(CO)CCF + [H]	449.8
O-H	[O]CC(O)CCF + [H]	442.9
C-H	OCC(O)C[CH]F + [H]	418.2
C-H	OCC(O)[CH]CF + [H]	418.1
C-O	OC[CH]CCF + [OH]	406.0
C-O	[OH] + [CH2]C(O)CCF	402.8
C-H	O[CH]C(O)CCF + [H]	399.5
C-H	OC[C](O)CCF + [H]	390.8
C-C	[CH2]C(O)CO + [CH2]F	388.3
C-C	O[CH]CO + [CH2]CF	366.4
C-C	[CH2]O + O[CH]CCF	353.1

## O=C(O)CNC(=O)NCCc1ccccc1

bond	radicals formed	enthalpy of homolysis (kJ/mol)
C-H	O=C(O)CNC(=O)NCCc1cc[c]cc1 + [H]	471.8
C-H	O=C(O)CNC(=O)NCCc1c[c]ccc1 + [H]	470.4
C-H	O=C(O)CNC(=O)NCCc1[c]cccc1 + [H]	469.9
O-H	[O]C(=O)CNC(=O)NCCc1ccccc1 + [H]	462.8
C-O	O=[C]CNC(=O)NCCc1ccccc1 + [OH]	462.4
C-C	[CH2]CNC(=O)NCC(=O)O + [c]1ccccc1	442.1
N-H	O=C(O)CNC(=O)[N]CCc1ccccc1 + [H]	437.6
N-H	O=C(O)C[N]C(=O)NCCc1ccccc1 + [H]	433.0
C-N	O=[C]NCC(=O)O + [NH]CCc1ccccc1	406.5
C-N	[NH]CC(=O)O + O=[C]NCCc1ccccc1	400.3
C-H	O=C(O)CNC(=O)N[CH]Cc1ccccc1 + [H]	399.8
C-N	[NH]C(=O)NCC(=O)O + [CH2]Cc1ccccc1	394.6
C-H	O=C(O)CNC(=O)NC[CH]c1ccccc1 + [H]	380.2
C-N	[CH2]C(=O)O + [NH]C(=O)NCCc1ccccc1	367.0
C-C	O=[C]O + [CH2]NC(=O)NCCc1ccccc1	364.4
C-H	O=C(O)[CH]NC(=O)NCCc1ccccc1 + [H]	352.9
C-C	[CH2]NC(=O)NCC(=O)O + [CH2]c1ccccc1	309.1

## C=CCC(C=O)CS(C)=O

bond	radicals formed	enthalpy of homolysis (kJ/mol)
C-H	[CH]=CCC(C=O)CS(C)=O + [H]	465.4
C-H	C=[C]CC(C=O)CS(C)=O + [H]	454.6
C-H	[CH2]S(=O)CC(C=O)CC=C + [H]	425.6
C-C	[CH]=C + [CH2]C(C=O)CS(C)=O	423.7
C-H	C=CCC([CH]S(C)=O)C=O + [H]	412.9
C-H	C=CCC([C]=O)CS(C)=O + [H]	377.3
C-H	C=C[CH]C(C=O)CS(C)=O + [H]	358.6
C-H	C=CC[C](C=O)CS(C)=O + [H]	355.7
C-C	C=CC[CH]CS(C)=O + [CH]=O	339.6
C-C	C=CC[CH]C=O + [CH2]S(C)=O	337.0
C-C	[CH2]C=C + CS(=O)C[CH]C=O	267.7
C-S	[CH2]C(C=O)CC=C + C[S]=O	230.7
C-S	C=CCC(C=O)C[S]=O + [CH3]	228.9